Bonds broken and formed (computed, isolated molecules, 298.15 K, bond dissociation enthalpies in kcal/mol, ±0.5 kcal/mol):

Cc1cccc(OO)c1 + C -> COc1cccc(C)c1 + O; broken O-O in Cc1cccc(OO)c1 22.2, C-H in C 104.7; formed O-C in COc1cccc(C)c1 64.5, O-H in O 118.6; ΔH 126.9 - 183.1 = -56.2 kcal/mol